Conformers (calculated, isolated molecules, atoms numbered as in the SMILES, hydrogens last, machine-learned potential, ±0.004 eV)

C#CCC[C@H](N=O)OC

conformer: shape | relative energy (eV)
1: C2-C3-C4-C5 60°; C3-C4-C5-N6 -173°; C4-C5-N6-O7 -121°; C4-C5-O8-C9 -161° | 0.000
2: C2-C3-C4-C5 62°; C3-C4-C5-N6 179°; C4-C5-N6-O7 77°; C4-C5-O8-C9 -171° | 0.015
3: C2-C3-C4-C5 179°; C3-C4-C5-N6 -172°; C4-C5-N6-O7 -119°; C4-C5-O8-C9 -164° | 0.049
4: C2-C3-C4-C5 -63°; C3-C4-C5-N6 -64°; C4-C5-N6-O7 -122°; C4-C5-O8-C9 -162° | 0.065
5: C2-C3-C4-C5 178°; C3-C4-C5-N6 64°; C4-C5-N6-O7 79°; C4-C5-O8-C9 -172° | 0.071

C#CCC[C@H](N=O)OC(C)=O

1: C2-C3-C4-C5 59°; C3-C4-C5-N6 -175°; C4-C5-N6-O7 -124°; C4-C5-O8-C9 -165°; C5-O8-C9-C10 -175° | 0.000
2: C2-C3-C4-C5 179°; C3-C4-C5-N6 -173°; C4-C5-N6-O7 -124°; C4-C5-O8-C9 -164°; C5-O8-C9-C10 -174° | 0.035
3: C2-C3-C4-C5 -63°; C3-C4-C5-N6 -67°; C4-C5-N6-O7 -126°; C4-C5-O8-C9 -164°; C5-O8-C9-C10 -174° | 0.043
4: C2-C3-C4-C5 -65°; C3-C4-C5-N6 -159°; C4-C5-N6-O7 -127°; C4-C5-O8-C9 -159°; C5-O8-C9-C10 -176° | 0.089